**Reaction thermochemistry (calculated, isolated molecules, 298.15 K, machine-learned potential, ±0.6 kcal/mol)**

reaction	reaction enthalpy (kcal/mol)
CC1C(=O)CCC(F)C1Cl + hydrogen chloride (Cl) -> CC1CC(F)CCC1=O + chlorine (ClCl)	29.2
CN=C1CCC(F)CC1C + water (O) -> CC1CC(F)CCC1=O + methylamine (CN)	0.0